Computed geometry and vibrations (isolated molecules, Å, at the energy minimum)

C=C/C=C(\B(O)O)C(=O)Br, C5H6BBrO3

Frequencies (harmonic, cm-1): 18, 69, 116, 131, 181, 206, 233, 297, 324, 367, 404, 464, 503, 553, 608, 691, 714, 720, 741, 755, 960, 982, 986, 1040, 1042, 1092, 1130, 1237, 1319, 1324, 1403, 1441, 1462, 1613, 1667, 1762, 3148, 3157, 3233, 3252, 3740, 3847
Zero-point energy: 69.9 kcal/mol
Entropy at 298.15 K (vibrations below 60 cm^-1 counted as 60): 433.1 J/(mol K)
Rotational constants (GHz): 1.132, 0.634, 0.407

16
C=C/C=C(\B(O)O)C(=O)Br
C -1.8927 -1.4921 1.7842
C -1.2517 -0.5203 1.1177
C -0.1505 -0.8542 0.2405
C 0.6013 -0.0052 -0.5043
B 0.4178 1.5686 -0.5693
O 1.2244 2.3701 -1.3018
O -0.5931 2.1481 0.1389
C 1.6948 -0.5543 -1.3300
O 2.4484 0.0820 -2.0065
Br 1.9659 -2.5049 -1.3461
H -2.7170 -1.2710 2.4458
H -1.6017 -2.5290 1.6768
H -1.5412 0.5126 1.2226
H 0.0835 -1.9120 0.1924
H 1.9005 1.8623 -1.7673
H -0.5886 3.0993 0.0065

C=C/C=C(/B(O)O)C(=O)C#CC, C8H9BO3

Frequencies (harmonic, cm-1): 10, 27, 61, 74, 116, 124, 165, 182, 232, 268, 315, 339, 352, 375, 396, 414, 535, 551, 591, 630, 689, 732, 775, 808, 865, 949, 966, 973, 1025, 1027, 1050, 1057, 1060, 1124, 1194, 1280, 1326, 1374, 1406, 1417, 1439, 1459, 1485, 1489, 1609, 1654, 1670, 2292, 3052, 3127, 3134, 3145, 3148, 3213, 3246, 3677, 3861
Zero-point energy: 99.4 kcal/mol
Entropy at 298.15 K (vibrations below 60 cm^-1 counted as 60): 482.2 J/(mol K)
Rotational constants (GHz): 1.144, 0.620, 0.423

21
C=C/C=C(/B(O)O)C(=O)C#CC
C -1.3601 -2.3916 1.3732
C -0.5786 -1.4891 0.7630
C -0.3608 -0.1816 1.3528
C 0.3842 0.8635 0.9123
B 0.5521 2.1071 1.8694
O 1.4811 3.0692 1.6655
O -0.2840 2.1903 2.9448
C 1.1098 0.8960 -0.3768
O 2.0947 1.6136 -0.5279
C 0.6206 0.1451 -1.5154
C 0.2174 -0.4105 -2.5099
C -0.2738 -1.0951 -3.6976
H -1.5247 -3.3719 0.9511
H -1.8503 -2.1607 2.3098
H -0.0951 -1.7392 -0.1691
H -0.8360 -0.0431 2.3193
H 2.0106 2.8441 0.8861
H -0.0878 2.9677 3.4717
H -1.0914 -0.5306 -4.1421
H -0.6444 -2.0861 -3.4422
H 0.5164 -1.1972 -4.4378

C=C/C=C(/B(O)O)C(=O)C(C)(C)C, C9H15BO3

Frequencies (harmonic, cm-1): 42, 55, 69, 90, 109, 162, 194, 209, 224, 248, 270, 284, 294, 312, 323, 361, 380, 380, 396, 493, 523, 563, 590, 646, 685, 719, 742, 773, 836, 917, 937, 950, 954, 959, 960, 969, 1022, 1031, 1048, 1055, 1092, 1142, 1214, 1235, 1272, 1290, 1323, 1355, 1377, 1394, 1403, 1433, 1442, 1458, 1486, 1491, 1494, 1509, 1512, 1526, 1623, 1679, 1697, 3032, 3035, 3042, 3105, 3107, 3113, 3131, 3133, 3136, 3147, 3150, 3170, 3247, 3743, 3856
Zero-point energy: 146.3 kcal/mol
Entropy at 298.15 K (vibrations below 60 cm^-1 counted as 60): 503.7 J/(mol K)
Rotational constants (GHz): 0.813, 0.710, 0.466

28
C=C/C=C(/B(O)O)C(=O)C(C)(C)C
C 2.1132 2.1749 2.1532
C 1.1941 1.5886 1.3756
C 0.3306 0.5235 1.8543
C -0.6205 -0.1157 1.1432
B -1.6549 -1.0374 1.8867
O -1.2535 -1.6935 3.0099
O -2.9302 -1.1684 1.4415
C -0.9195 0.1640 -0.2904
O -2.0273 0.5940 -0.5785
C 0.0357 -0.2396 -1.4229
C 1.3733 -0.7941 -0.9436
C -0.7064 -1.3407 -2.1953
C 0.2456 0.9615 -2.3456
H 2.2510 1.8637 3.1801
H 2.7391 2.9735 1.7839
H 1.0629 1.9308 0.3561
H 0.4299 0.2681 2.9044
H -1.9798 -2.1771 3.4092
H -3.0923 -0.5751 0.6969
H 1.2362 -1.6427 -0.2742
H 1.9427 -1.1352 -1.8088
H 1.9723 -0.0491 -0.4246
H -1.6545 -0.9678 -2.5765
H -0.0915 -1.6721 -3.0321
H -0.9032 -2.2035 -1.5568
H -0.7115 1.3694 -2.6637
H 0.8046 0.6482 -3.2278
H 0.8139 1.7519 -1.8543